# Conformers (computed, isolated molecules, atoms numbered as in the SMILES, hydrogens last, ±0.1 kcal/mol)

## N#CCCSCOc1ccccc1

conformer: shape, relative energy (kcal/mol)
1: C2-C3-C4-S5 177°; C3-C4-S5-C6 83°; C4-S5-C6-O7 -63°; S5-C6-O7-C8 -72°; C6-O7-C8-C9 -5°, 0.00
2: C2-C3-C4-S5 -63°; C3-C4-S5-C6 95°; C4-S5-C6-O7 63°; S5-C6-O7-C8 74°; C6-O7-C8-C9 2°, 0.56
3: C2-C3-C4-S5 63°; C3-C4-S5-C6 86°; C4-S5-C6-O7 -60°; S5-C6-O7-C8 -72°; C6-O7-C8-C9 -3°, 0.77
4: C2-C3-C4-S5 -180°; C3-C4-S5-C6 -85°; C4-S5-C6-O7 68°; S5-C6-O7-C8 -177°; C6-O7-C8-C9 -5°, 1.26
5: C2-C3-C4-S5 -56°; C3-C4-S5-C6 -54°; C4-S5-C6-O7 -49°; S5-C6-O7-C8 -73°; C6-O7-C8-C9 -3°, 1.39

## N#CCCSCc1ccc(F)cc1

1: C2-C3-C4-S5 68°; C3-C4-S5-C6 -86°; C4-S5-C6-C7 -53°; S5-C6-C7-C8 -63°, 0.00
2: C2-C3-C4-S5 -180°; C3-C4-S5-C6 91°; C4-S5-C6-C7 -59°; S5-C6-C7-C8 -70°, 1.03
3: C2-C3-C4-S5 61°; C3-C4-S5-C6 89°; C4-S5-C6-C7 -58°; S5-C6-C7-C8 113°, 1.71
4: C2-C3-C4-S5 62°; C3-C4-S5-C6 67°; C4-S5-C6-C7 54°; S5-C6-C7-C8 62°, 1.80
5: C2-C3-C4-S5 -179°; C3-C4-S5-C6 -179°; C4-S5-C6-C7 61°; S5-C6-C7-C8 -108°, 1.98